Isomers, computed (gas phase, 298.15 K)

C11H16N2S (±3 kJ/mol)

| isomer | enthalpy above the lowest of these (kJ/mol) |
| --- | --- |
| CC(C)(C)[C@@](N)(C#N)Cc1cccs1 | 0 |
| CCc1ncncc1SC[C@@H]1C[C@H]1C | 66 |

C7H15NO (±0.8 kJ/mol)

| isomer | enthalpy above the lowest of these (kJ/mol) |
| --- | --- |
| COC[C@@H]1C[C@H]1N(C)C | 0 |
| COC[C@@H]1C[C@@H]1N(C)C | 0 |

C7H12O3 (±1.9 kJ/mol)

| isomer | enthalpy above the lowest of these (kJ/mol) |
| --- | --- |
| CC(C)(C)C(=O)CC(=O)O | 0 |
| O=CCCCCCC(=O)O | 32 |
| CC(=O)CC(O)CC(C)=O | 58 |
| CC(=O)OCCCCC=O | 62 |
| O=C1[C@@H](CCO)CC[C@@H]1O | 87 |

C12H16N6O2S (±1.3 kJ/mol)

| isomer | enthalpy above the lowest of these (kJ/mol) |
| --- | --- |
| O=C(Nc1cnccn1)[C@@H]1CN[C@@H](NC(=O)[C@@H]2CN2)SC1 | 0 |
| O=C(Nc1cnccn1)[C@@H]1CN[C@H](NC(=O)[C@@H]2CN2)SC1 | 7 |
| O=C(Nc1cnccn1)[C@@H]1CN[C@H](NC(=O)[C@H]2CN2)SC1 | 18 |
| O=C(Nc1cnccn1)[C@@H]1CN[C@@H](NC(=O)[C@H]2CN2)SC1 | 18 |

C8H7N3O2S (±3 kJ/mol)

| isomer | enthalpy above the lowest of these (kJ/mol) |
| --- | --- |
| NS(=O)(=O)c1cc2cccnc2cn1 | 0 |
| O=S(=O)(c1cccnc1)c1cc[nH]n1 | 114 |
| CSc1nc2ccc([N+](=O)[O-])cc2[nH]1 | 187 |
| C=Cc1cnncc1S(=O)(=O)CC#N | 248 |
| C#CCOc1nc(/C=C/C=N/O)ns1 | 374 |

C7H13NO2 (±0.8 kJ/mol)

| isomer | enthalpy above the lowest of these (kJ/mol) |
| --- | --- |
| C=CO[C@@H](O)/C=C/N(C)C | 0 |
| C=CO[C@@H](O)/C=C\N(C)C | 12 |

C12H14N2O2 (±1.1 kJ/mol)

| isomer | enthalpy above the lowest of these (kJ/mol) |
| --- | --- |
| C=CO[C@@H](/C=C/C(N)=O)c1ccc(N)cc1 | 0 |
| C=CO[C@@H](/C=C\C(N)=O)c1ccc(N)cc1 | 3 |

C8H10S (±0.8 kJ/mol)

| isomer | enthalpy above the lowest of these (kJ/mol) |
| --- | --- |
| C#C[C@@H]1C=CCC[C@H]1S | 0 |
| C#C[C@@H]1C=CCC[C@@H]1S | 1 |